Deprotonation enthalpies (computed, isolated molecules, 298.15 K, machine-learned potential, ±0.5 kcal/mol):

CC(OO)C(F)(F)F

ion formed: atom; deprotonation enthalpy (kcal/mol)
CC(O[O-])C(F)(F)F: O; 359.7

CN(C=O)CC=O

CN(C=O)[CH-]C=O: C; 348.9

COCNC(=O)CBr

COC[N-]C(=O)CBr: N; 349.4
COCNC(=O)[CH-]Br: C; 360.8

Oc1nc(Cl)cs1

[O-]c1nc(Cl)cs1: O; 324.8

C1COC2CCNC2C1

C1COC2CC[N-]C2C1: N; 387.5

CN(C)CCCCCO

CN(C)CCCCC[O-]: O; 375.5

ONc1cnn[nH]1

ONc1cnn[n-]1: N; 334.2
O[N-]c1cnn[nH]1: N; 346.8
[O-]Nc1cnn[nH]1: O; 349.6

CS(=O)(=O)CCC#N

CS(=O)(=O)C[CH-]C#N: C; 351.1
CS(=O)(=O)[CH-]CC#N: C; 354.8
[CH2-]S(=O)(=O)CCC#N: C; 354.9